# Conformers (calculated, gas phase, atoms numbered as in the SMILES, hydrogens last, ±0.1 kcal/mol)

## OC[C@H]1CC[C@@H](CF)CC1

conformer: shape, relative energy (kcal/mol)
1: H11-O1-C2-C3 -179°; O1-C2-C3-C4 62°; C5-C6-C7-F8 63°; C2 on C3 axial; C7 on C6 equatorial, 0.00
2: H11-O1-C2-C3 -72°; O1-C2-C3-C4 64°; C5-C6-C7-F8 -61°; C2 on C3 axial; C7 on C6 equatorial, 0.35
3: H11-O1-C2-C3 179°; O1-C2-C3-C4 -65°; C5-C6-C7-F8 -61°; C2 on C3 axial; C7 on C6 equatorial, 1.20
4: H11-O1-C2-C3 76°; O1-C2-C3-C4 -64°; C5-C6-C7-F8 -60°; C2 on C3 axial; C7 on C6 equatorial, 2.01
5: H11-O1-C2-C3 65°; O1-C2-C3-C4 63°; C5-C6-C7-F8 -172°, 3.82

## OC[C@H]1CC[C@H](CF)CC1

1: H11-O1-C2-C3 -179°; O1-C2-C3-C4 62°; C5-C6-C7-F8 176°; C2 on C3 equatorial; C7 on C6 equatorial, 0.00
2: H11-O1-C2-C3 -65°; O1-C2-C3-C4 177°; C5-C6-C7-F8 61°; C2 on C3 equatorial; C7 on C6 equatorial, 0.17
3: H11-O1-C2-C3 -71°; O1-C2-C3-C4 -60°; C5-C6-C7-F8 177°; C2 on C3 equatorial; C7 on C6 equatorial, 0.47
4: H11-O1-C2-C3 -180°; O1-C2-C3-C4 -62°; C5-C6-C7-F8 -63°; C2 on C3 equatorial; C7 on C6 equatorial, 0.58
5: H11-O1-C2-C3 -178°; O1-C2-C3-C4 66°; C5-C6-C7-F8 65°, 5.65

## OC[C@H]1CC[C@@H](Cl)CC1

1: H10-O1-C2-C3 177°; O1-C2-C3-C4 174°; C2 on C3 equatorial; Cl7 on C6 axial, 0.00
2: H10-O1-C2-C3 67°; O1-C2-C3-C4 60°; C2 on C3 equatorial; Cl7 on C6 axial, 0.28
3: H10-O1-C2-C3 -179°; O1-C2-C3-C4 60°; C2 on C3 axial; Cl7 on C6 equatorial, 1.25
4: H10-O1-C2-C3 -75°; O1-C2-C3-C4 63°; C2 on C3 axial; Cl7 on C6 equatorial, 1.88
5: H10-O1-C2-C3 180°; O1-C2-C3-C4 -64°; C2 on C3 axial; Cl7 on C6 equatorial, 2.69

## OC[C@H]1CC[C@H](Cl)CC1

1: H10-O1-C2-C3 -180°; O1-C2-C3-C4 176°; C2 on C3 equatorial; Cl7 on C6 equatorial, 0.00
2: H10-O1-C2-C3 66°; O1-C2-C3-C4 59°; C2 on C3 equatorial; Cl7 on C6 equatorial, 0.19
3: H10-O1-C2-C3 179°; O1-C2-C3-C4 -62°; C2 on C3 equatorial; Cl7 on C6 equatorial, 0.20
4: H10-O1-C2-C3 -76°; O1-C2-C3-C4 -61°; C2 on C3 equatorial; Cl7 on C6 equatorial, 0.56
5: H10-O1-C2-C3 60°; O1-C2-C3-C4 58°; C2 on C3 axial; Cl7 on C6 axial, 1.77

## OC[C@H]1CC[C@@H](S)CC1

1: H10-O1-C2-C3 -178°; O1-C2-C3-C4 61°; C5-C6-S7-H19 -179°; C2 on C3 axial; S7 on C6 equatorial, 0.00
2: H10-O1-C2-C3 178°; O1-C2-C3-C4 175°; C5-C6-S7-H19 -180°; C2 on C3 axial; S7 on C6 equatorial, 0.01
3: H10-O1-C2-C3 71°; O1-C2-C3-C4 173°; C5-C6-S7-H19 62°; C2 on C3 axial; S7 on C6 equatorial, 0.37
4: H10-O1-C2-C3 73°; O1-C2-C3-C4 173°; C5-C6-S7-H19 -179°; C2 on C3 axial; S7 on C6 equatorial, 0.53
5: H10-O1-C2-C3 64°; O1-C2-C3-C4 62°; C5-C6-S7-H19 -174°, 4.12

## OCC[C@H]1CC[C@H](C2CC2)CC1

1: H13-O1-C2-C3 -178°; O1-C2-C3-C4 -58°; C2-C3-C4-C5 176°; C6-C7-C8-C9 154°; C3 on C4 equatorial; C8 on C7 equatorial, 0.00
2: H13-O1-C2-C3 59°; O1-C2-C3-C4 -177°; C2-C3-C4-C5 174°; C6-C7-C8-C9 153°; C3 on C4 equatorial; C8 on C7 equatorial, 0.47